**Calculated enthalpies of isomers of C9H12BrFN4O2S (gas phase, 298.15 K, ±0.012 eV)**

| isomer | ΔH relative to the lowest isomer listed (eV) |
| --- | --- |
| NS(=O)(=O)[C@@H]1C[C@@H](/C=C(/F)c2cnn[nH]2)C[C@H]1Br | 0.000 |
| NS(=O)(=O)[C@@H]1C[C@@H](/C=C(\F)c2cnn[nH]2)C[C@H]1Br | 0.000 |
| NS(=O)(=O)[C@@H]1C[C@@H](/C=C(\F)c2cnn[nH]2)C[C@@H]1Br | 0.102 |
| NS(=O)(=O)[C@@H]1C[C@@H](/C=C(/F)c2cnn[nH]2)C[C@@H]1Br | 0.133 |